Bond dissociation enthalpies (calculated, isolated molecules, 298.15 K, from a machine-learned potential, ±1.8 kJ/mol):

CO[SiH2]CC(=O)O:

bond	radicals formed	bond dissociation enthalpy (kJ/mol)
O-Si	methoxy radical (C[O]) + O=C(O)C[SiH2]	486.6
O-H	CO[SiH2]CC([O])=O + hydrogen atom ([H])	456.3
C-O	CO[SiH2]C[C]=O + hydroxyl radical ([OH])	456.0
C-H	[CH2]O[SiH2]CC(=O)O + hydrogen atom ([H])	407.9
C-H	CO[SiH2][CH]C(=O)O + hydrogen atom ([H])	405.4
C-O	methyl radical ([CH3]) + [O][SiH2]CC(=O)O	400.4
Si-H	CO[SiH]CC(=O)O + hydrogen atom ([H])	396.5
C-C	[CH2][SiH2]OC + O=[C]O	387.4
C-Si	CO[SiH2] + [CH2]C(=O)O	367.9

CO[SiH2]CO:

bond	radicals formed	bond dissociation enthalpy (kJ/mol)
O-Si	methoxy radical (C[O]) + OC[SiH2]	482.6
C-H	[CH2]O[SiH2]CO + hydrogen atom ([H])	406.5
O-H	CO[SiH2]C[O] + hydrogen atom ([H])	399.7
C-O	methyl radical ([CH3]) + [O][SiH2]CO	393.3
Si-H	CO[SiH]CO + hydrogen atom ([H])	388.9
C-H	CO[SiH2][CH]O + hydrogen atom ([H])	372.9
C-O	[CH2][SiH2]OC + hydroxyl radical ([OH])	363.7
C-Si	CO[SiH2] + [CH2]O	341.4

CP(C)C[SiH2]CO:

bond	radicals formed	bond dissociation enthalpy (kJ/mol)
C-H	[CH2]P(C)C[SiH2]CO + hydrogen atom ([H])	415.3
O-H	CP(C)C[SiH2]C[O] + hydrogen atom ([H])	407.4
C-H	CP(C)[CH][SiH2]CO + hydrogen atom ([H])	388.6
Si-H	CP(C)C[SiH]CO + hydrogen atom ([H])	385.6
C-O	[CH2][SiH2]CP(C)C + hydroxyl radical ([OH])	369.6
C-H	CP(C)C[SiH2][CH]O + hydrogen atom ([H])	367.5
C-Si	[CH2]P(C)C + OC[SiH2]	365.2
C-Si	CP(C)C[SiH2] + [CH2]O	340.2
C-P	methyl radical ([CH3]) + C[P]C[SiH2]CO	313.4
C-P	C[P]C + [CH2][SiH2]CO	312.3